Heats of reaction (computed, gas phase, 298.15 K, ±3 kJ/mol):

reaction	heat of reaction (kJ/mol)
CC(=O)N1CCC(C(F)(F)F)CC1=O + chlorine (ClCl) -> CC(=O)N1C(=O)CC(C(F)(F)F)CC1Cl + hydrogen chloride (Cl)	-126.9
CC(=O)N1CCC(C(F)(F)F)CC1=O + methane (C) -> ethane (CC) + O=CN1CCC(C(F)(F)F)CC1=O	26.4
CC(=O)N1CCC(C2CC2)CC1=O + methane (C) -> ethane (CC) + O=CN1CCC(C2CC2)CC1=O	25.0
CC(=O)N1CCC(C2CC2)CC1=O + hydrogen ([H][H]) -> CCCC1CCN(C(C)=O)C(=O)C1	-148.5
CC(=O)N1CCC(C=O)CC1=O + hydrogen ([H][H]) -> CC(=O)N1CCC(CO)CC1=O	-76.3
CC(=O)N1CCC(C=O)CC1=O + chlorine (ClCl) -> CC(=O)N1C(=O)CC(C=O)CC1Cl + hydrogen chloride (Cl)	-128.9
CC(=O)N1CCC(CN)CC1=O + methane (C) -> CC(=O)N1CCC(C)CC1=O + methylamine (CN)	18.0
CC(=O)N1CCC(CN)CC1=O + chlorine (ClCl) -> CC(=O)N1CCC(CN)C(Cl)C1=O + hydrogen chloride (Cl)	-114.6
CC(=O)N1CCC(Cc2ccccc2)CC1=O + chlorine (ClCl) -> CC(=O)N1C(=O)CC(Cc2ccccc2)CC1Cl + hydrogen chloride (Cl)	-128.5
CC(=O)N1CCC(Cc2ccccc2)CC1=O + methane (C) -> CC(=O)N1CCC(C)CC1=O + toluene (Cc1ccccc1)	13.7
CC(=O)N1CCC(Cl)CC1=O + water (O) -> CC(=O)N1CCC(O)CC1=O + hydrogen chloride (Cl)	18.3
CC(=O)N1CCC(Cl)CC1=O -> CC(=O)N1CC=CCC1=O + hydrogen chloride (Cl)	59.9